Bonds broken and formed, computed (isolated molecules, 298.15 K, bond dissociation enthalpies in kJ/mol, ±3 kJ/mol)

FC(F)(F)c1ncc(C2CC2)cn1 + chlorine, ClCl -> FC(F)(F)c1ncc(C2CC2Cl)cn1 + hydrogen chloride, Cl; broken C-H in FC(F)(F)c1ncc(C2CC2)cn1 455.0, Cl-Cl in chlorine, ClCl 242.0; formed C-Cl in FC(F)(F)c1ncc(C2CC2Cl)cn1 375.5, H-Cl in hydrogen chloride, Cl 431.1; ΔH 697.0 - 806.6 = -109.6 kJ/mol